## Conformers (calculated, isolated molecules, atoms numbered as in the SMILES, hydrogens last, from a machine-learned potential, ±0.1 kcal/mol)

### C#C[C@@H]1C[C@@H](/C=N\O)SCN1

conformer	shape	ΔE (kcal/mol)
1	C4-C5-C6-N7 -83°; C6-N7-O8-H18 -178°; C2 on C3 axial; C6 on C5 equatorial	0.00
2	C4-C5-C6-N7 -77°; C6-N7-O8-H18 -178°; C2 on C3 equatorial; C6 on C5 axial	0.01
3	C4-C5-C6-N7 -77°; C6-N7-O8-H18 -178°; C2 on C3 equatorial; C6 on C5 axial	2.33
4	C4-C5-C6-N7 54°; C6-N7-O8-H18 178°; C2 on C3 axial; C6 on C5 equatorial	2.50

### COC[SiH2]NC(C)=O

conformer	shape	ΔE (kcal/mol)
1	C1-O2-C3-Si4 -176°; O2-C3-Si4-N5 62°; C3-Si4-N5-C6 63°; Si4-N5-C6-C7 -177°	0.00
2	C1-O2-C3-Si4 180°; O2-C3-Si4-N5 42°; C3-Si4-N5-C6 177°; Si4-N5-C6-C7 175°	0.29
3	C1-O2-C3-Si4 -175°; O2-C3-Si4-N5 -162°; C3-Si4-N5-C6 -60°; Si4-N5-C6-C7 -179°	0.72
4	C1-O2-C3-Si4 73°; O2-C3-Si4-N5 37°; C3-Si4-N5-C6 177°; Si4-N5-C6-C7 177°	1.87
5	C1-O2-C3-Si4 180°; O2-C3-Si4-N5 -64°; C3-Si4-N5-C6 78°; Si4-N5-C6-C7 5°	1.96

### OCc1cc(O)cc2c1CCC2

conformer	shape	ΔE (kcal/mol)
1	H13-O1-C2-C3 -52°; O1-C2-C3-C4 108°; C4-C5-O6-H17 -180°	0.00
2	H13-O1-C2-C3 -51°; O1-C2-C3-C4 109°; C4-C5-O6-H17 0°	0.13
3	H13-O1-C2-C3 -177°; O1-C2-C3-C4 4°; C4-C5-O6-H17 -1°	0.58
4	H13-O1-C2-C3 178°; O1-C2-C3-C4 -1°; C4-C5-O6-H17 180°	1.16
5	H13-O1-C2-C3 177°; O1-C2-C3-C4 110°; C4-C5-O6-H17 -179°	1.42

### OC[C@@H](Cc1ccc(Cl)cc1)c1ccccc1

conformer	shape	ΔE (kcal/mol)
1	H18-O1-C2-C3 -67°; O1-C2-C3-C4 -60°; C2-C3-C4-C5 -65°; C3-C4-C5-C6 98°; C2-C3-C12-C13 91°	0.00
2	H18-O1-C2-C3 -179°; O1-C2-C3-C4 63°; C2-C3-C4-C5 -170°; C3-C4-C5-C6 85°; C2-C3-C12-C13 -57°	0.45
3	H18-O1-C2-C3 176°; O1-C2-C3-C4 59°; C2-C3-C4-C5 63°; C3-C4-C5-C6 88°; C2-C3-C12-C13 144°	0.53
4	H18-O1-C2-C3 71°; O1-C2-C3-C4 61°; C2-C3-C4-C5 -169°; C3-C4-C5-C6 -89°; C2-C3-C12-C13 125°	0.62
5	H18-O1-C2-C3 -174°; O1-C2-C3-C4 -54°; C2-C3-C4-C5 -59°; C3-C4-C5-C6 97°; C2-C3-C12-C13 115°	1.08

### C[S@@](=O)CC(=O)Cc1ccc(C#N)cc1

conformer	shape	ΔE (kcal/mol)
1	C1-S2-C4-C5 -55°; S2-C4-C5-O6 102°; C4-C5-C7-C8 -52°; C5-C7-C8-C9 100°	0.00
2	C1-S2-C4-C5 -67°; S2-C4-C5-O6 92°; C4-C5-C7-C8 158°; C5-C7-C8-C9 -88°	0.76
3	C1-S2-C4-C5 -57°; S2-C4-C5-O6 99°; C4-C5-C7-C8 143°; C5-C7-C8-C9 -98°	0.80
4	C1-S2-C4-C5 -52°; S2-C4-C5-O6 104°; C4-C5-C7-C8 136°; C5-C7-C8-C9 -102°	0.84
5	C1-S2-C4-C5 -179°; S2-C4-C5-O6 -105°; C4-C5-C7-C8 59°; C5-C7-C8-C9 77°	1.39

### CN[C@@H]1C[C@@H]([Si](C)(C)C)C[C@@H]1N

conformer	shape	ΔE (kcal/mol)
1	C1-N2-C3-C4 -69°; C4-C5-Si6-C7 60°; C10-C11-N12-H33 58°	0.00
2	C1-N2-C3-C4 -180°; C4-C5-Si6-C7 177°; C10-C11-N12-H33 59°	0.07
3	C1-N2-C3-C4 -78°; C4-C5-Si6-C7 64°; C10-C11-N12-H33 166°	0.43
4	C1-N2-C3-C4 -179°; C4-C5-Si6-C7 -63°; C10-C11-N12-H33 -173°	0.82
5	C1-N2-C3-C4 -145°; C4-C5-Si6-C7 -56°; C10-C11-N12-H33 177°	1.48